Calculated conformers (isolated molecules, atoms numbered as in the SMILES, hydrogens last, ±0.4 kJ/mol)

**O=C(N[C@H]1CSCN1)N[C@@H]1OCCS1**

| conformer | shape | ΔE (kJ/mol) |
| --- | --- | --- |
| 1 | O1-C2-N3-C4 -156°; C2-N3-C4-C5 164°; O1-C2-N9-C10 -9°; C2-N9-C10-O11 -94°; hydrogen bond N9-H···N8 2.15 Å | 0.00 |
| 2 | O1-C2-N3-C4 -2°; C2-N3-C4-C5 -66°; O1-C2-N9-C10 -155°; C2-N9-C10-O11 -78°; hydrogen bond N3-H···O11 2.19 Å; hydrogen bond N8-H···O1 2.19 Å | 2.14 |
| 3 | O1-C2-N3-C4 7°; C2-N3-C4-C5 -70°; O1-C2-N9-C10 -2°; C2-N9-C10-O11 -112°; hydrogen bond N8-H···O1 2.22 Å | 7.86 |
| 4 | O1-C2-N3-C4 149°; C2-N3-C4-C5 -49°; O1-C2-N9-C10 -12°; C2-N9-C10-O11 -89°; hydrogen bond N9-H···N8 2.05 Å | 8.64 |
| 5 | O1-C2-N3-C4 -157°; C2-N3-C4-C5 163°; O1-C2-N9-C10 -8°; C2-N9-C10-O11 -171°; hydrogen bond N9-H···N8 2.19 Å | 9.12 |

**C#C[C@]1(OC(F)(F)F)CC[C@@H](COC)C[C@H](N(C)C)SC1**

| conformer | shape | ΔE (kJ/mol) |
| --- | --- | --- |
| 1 | C2-C3-O4-C5 36°; C3-O4-C5-F6 163°; C10-C11-C12-O13 62°; C11-C12-O13-C14 177°; C15-C16-N17-C18 -66° | 0.00 |
| 2 | C2-C3-O4-C5 75°; C3-O4-C5-F6 -42°; C10-C11-C12-O13 62°; C11-C12-O13-C14 177°; C15-C16-N17-C18 -66° | 0.16 |
| 3 | C2-C3-O4-C5 -44°; C3-O4-C5-F6 83°; C10-C11-C12-O13 60°; C11-C12-O13-C14 -179°; C15-C16-N17-C18 167° | 10.10 |
| 4 | C2-C3-O4-C5 -42°; C3-O4-C5-F6 -41°; C10-C11-C12-O13 -58°; C11-C12-O13-C14 178°; C15-C16-N17-C18 162° | 13.31 |
| 5 | C2-C3-O4-C5 40°; C3-O4-C5-F6 161°; C10-C11-C12-O13 -63°; C11-C12-O13-C14 177°; C15-C16-N17-C18 -71° | 15.89 |

**NS(=O)(=O)c1[nH]ncc1NCc1ccnc2c1CCS2**

| conformer | shape | ΔE (kJ/mol) |
| --- | --- | --- |
| 1 | H21-N1-S2-O3 -27°; N1-S2-C5-N6 72°; C8-C9-N10-C11 -72°; C9-N10-C11-C12 -62°; N10-C11-C12-C13 98°; hydrogen bond N10-H···O4 2.19 Å | 0.00 |
| 2 | H21-N1-S2-O3 141°; N1-S2-C5-N6 -88°; C8-C9-N10-C11 -25°; C9-N10-C11-C12 -57°; N10-C11-C12-C13 124°; hydrogen bond N10-H···O4 2.23 Å | 12.46 |
| 3 | H21-N1-S2-O3 180°; N1-S2-C5-N6 -98°; C8-C9-N10-C11 -24°; C9-N10-C11-C12 -167°; N10-C11-C12-C13 -110°; hydrogen bond N10-H···O4 2.29 Å | 12.62 |
| 4 | H21-N1-S2-O3 131°; N1-S2-C5-N6 -93°; C8-C9-N10-C11 -21°; C9-N10-C11-C12 74°; N10-C11-C12-C13 -133°; hydrogen bond N10-H···O4 2.26 Å | 14.92 |
| 5 | H21-N1-S2-O3 -7°; N1-S2-C5-N6 91°; C8-C9-N10-C11 22°; C9-N10-C11-C12 -180°; N10-C11-C12-C13 -110°; hydrogen bond N10-H···O4 2.28 Å | 15.56 |

**COC/C=C/OCBr**

| conformer | shape | ΔE (kJ/mol) |
| --- | --- | --- |
| 1 | C1-O2-C3-C4 67°; O2-C3-C4-C5 -121°; C4-C5-O6-C7 1°; C5-O6-C7-Br8 -75° | 0.00 |
| 2 | C1-O2-C3-C4 -72°; O2-C3-C4-C5 116°; C4-C5-O6-C7 5°; C5-O6-C7-Br8 -78° | 1.22 |
| 3 | C1-O2-C3-C4 180°; O2-C3-C4-C5 0°; C4-C5-O6-C7 -5°; C5-O6-C7-Br8 78° | 2.86 |
| 4 | C1-O2-C3-C4 -177°; O2-C3-C4-C5 -118°; C4-C5-O6-C7 4°; C5-O6-C7-Br8 -77° | 3.31 |
| 5 | C1-O2-C3-C4 82°; O2-C3-C4-C5 14°; C4-C5-O6-C7 4°; C5-O6-C7-Br8 -76° | 6.73 |